# Electron affinities of radicals (calculated, isolated molecules, 298.15 K, from a machine-learned potential, ±3 kJ/mol)

radical: anion | electron affinity (kJ/mol)
- O=C1[CH]C(c2ccc([N+](=O)[O-])cc2)CC=C1: O=C1C=CCC(c2ccc([N+](=O)[O-])cc2)[CH-]1 | 214.7
- c1ncc2c(n1)C1CCCCC1CCC[N]2: c1ncc2c(n1)C1CCCCC1CCC[N-]2 | 188.7